Calculated deprotonation enthalpies (isolated molecules, 298.15 K, from a machine-learned potential, ±2 kJ/mol)

CC(=O)OC(F)NC(=O)c1ccccc1:

{"ion_formed": "CC(=O)OC(F)[N-]C(=O)c1ccccc1", "atom": "N", "deprotonation_enthalpy_kj_per_mol": 1413.9}
{"ion_formed": "[CH2-]C(=O)OC(F)NC(=O)c1ccccc1", "atom": "C", "deprotonation_enthalpy_kj_per_mol": 1470.8}

NCc1cccc(C2CC2)n1:

{"ion_formed": "[NH-]Cc1cccc(C2CC2)n1", "atom": "N", "deprotonation_enthalpy_kj_per_mol": 1644.6}